Bonds broken and formed (calculated, gas phase, 298.15 K, bond dissociation enthalpies in kcal/mol, machine-learned potential, ±0.6 kcal/mol):

CC(C)(C)C(N)(C#N)CC(=O)O + hydrogen bromide (Br) -> CC(C)(C)Br + N#CC(N)CC(=O)O
Broken: C-C in CC(C)(C)C(N)(C#N)CC(=O)O 67.4, Br-H in hydrogen bromide (Br) 87.2
Formed: C-Br in CC(C)(C)Br 71.1, C-H in N#CC(N)CC(=O)O 82.3
ΔH = 154.6 - 153.4 = 1.2 kcal/mol